Calculated enthalpies of homolysis (isolated molecules, 298.15 K, some bonds left out, machine-learned potential, ±0.5 kcal/mol)

**CS(=O)(=O)CNC(=O)C(N)C#N**

bond	radicals formed	enthalpy of homolysis (kcal/mol)
N-H	CS(=O)(=O)C[N]C(=O)C(N)C#N + hydrogen atom ([H])	110.7
C-H	[CH2]S(=O)(=O)CNC(=O)C(N)C#N + hydrogen atom ([H])	104.2
N-H	CS(=O)(=O)CNC(=O)C([NH])C#N + hydrogen atom ([H])	103.3
C-N	[CH2]S(C)(=O)=O + N#CC(N)C([NH])=O	101.7
C-N	CS(=O)(=O)C[NH] + N#CC(N)[C]=O	101.2
C-C	CS(=O)(=O)CNC(=O)[CH]N + [C]#N	101.2
C-H	CS(=O)(=O)[CH]NC(=O)C(N)C#N + hydrogen atom ([H])	95.5
C-H	CS(=O)(=O)CNC(=O)[C](N)C#N + hydrogen atom ([H])	80.4
C-N	CS(=O)(=O)CNC(=O)[CH]C#N + amino radical ([NH2])	76.4
C-S	methyl radical ([CH3]) + N#CC(N)C(=O)NC[S](=O)=O	72.7
C-C	CS(=O)(=O)CN[C]=O + N#C[CH]N	71.3
C-S	C[S](=O)=O + [CH2]NC(=O)C(N)C#N	65.4

**C=CCC=Cc1cccc(Cc2ccccc2)c1**

bond	radicals formed	enthalpy of homolysis (kcal/mol)
C-C	[CH]=CCC=C + [c]1cccc(Cc2ccccc2)c1	116.7
C-H	C=CCC=Cc1cc[c]c(Cc2ccccc2)c1 + hydrogen atom ([H])	113.0
C-H	C=CCC=Cc1cccc(Cc2cc[c]cc2)c1 + hydrogen atom ([H])	112.9
C-H	C=CCC=Cc1cccc(Cc2[c]cccc2)c1 + hydrogen atom ([H])	112.5
C-H	C=CCC=Cc1c[c]cc(Cc2ccccc2)c1 + hydrogen atom ([H])	112.4
C-H	C=CCC=Cc1cccc(Cc2c[c]ccc2)c1 + hydrogen atom ([H])	112.4
C-H	C=CCC=Cc1[c]ccc(Cc2ccccc2)c1 + hydrogen atom ([H])	112.3
C-H	C=CCC=Cc1[c]c(Cc2ccccc2)ccc1 + hydrogen atom ([H])	112.1
C-H	[CH]=CCC=Cc1cccc(Cc2ccccc2)c1 + hydrogen atom ([H])	111.5
C-H	C=CC[C]=Cc1cccc(Cc2ccccc2)c1 + hydrogen atom ([H])	108.4
C-H	C=[C]CC=Cc1cccc(Cc2ccccc2)c1 + hydrogen atom ([H])	108.3
C-H	C=CCC=[C]c1cccc(Cc2ccccc2)c1 + hydrogen atom ([H])	104.1
C-C	C=CCC=Cc1c[c]ccc1 + benzyl radical ([CH2]c1ccccc1)	90.6
C-C	[CH2]c1cccc(C=CCC=C)c1 + phenyl radical ([c]1ccccc1)	90.5
C-C	allyl radical ([CH2]C=C) + [CH]=Cc1cccc(Cc2ccccc2)c1	86.4
C-H	C=CCC=Cc1cccc([CH]c2ccccc2)c1 + hydrogen atom ([H])	82.9
C-C	vinyl radical ([CH]=C) + [CH2]C=Cc1cccc(Cc2ccccc2)c1	81.1
C-H	C=C[CH]C=Cc1cccc(Cc2ccccc2)c1 + hydrogen atom ([H])	72.6

**CCC1C=CC1**

bond	radicals formed	enthalpy of homolysis (kcal/mol)
C-H	CCC1[C]=CC1 + hydrogen atom ([H])	111.2
C-H	CCC1C=[C]C1 + hydrogen atom ([H])	111.1
C-H	[CH2]CC1C=CC1 + hydrogen atom ([H])	101.4
C-H	C[CH]C1C=CC1 + hydrogen atom ([H])	98.5
C-H	CCC1[CH]C=C1 + hydrogen atom ([H])	91.0
C-H	CC[C]1C=CC1 + hydrogen atom ([H])	89.2
C-C	methyl radical ([CH3]) + [CH2]C1C=CC1	89.0
C-C	ethyl radical ([CH2]C) + [CH]1C=CC1	80.1

**O=Cc1c[nH]c2cc(Cl)ccc12**

bond	radicals formed	enthalpy of homolysis (kcal/mol)
C-H	O=Cc1[c][nH]c2cc(Cl)ccc12 + hydrogen atom ([H])	119.7
C-H	O=Cc1c[nH]c2[c]c(Cl)ccc12 + hydrogen atom ([H])	115.5
C-H	O=Cc1c[nH]c2cc(Cl)c[c]c12 + hydrogen atom ([H])	114.8
C-H	O=Cc1c[nH]c2cc(Cl)[c]cc12 + hydrogen atom ([H])	114.7
C-C	formyl radical ([CH]=O) + Clc1ccc2[c]c[nH]c2c1	108.6
C-Cl	O=Cc1c[nH]c2c[c]ccc12 + chlorine atom ([Cl])	96.9
N-H	O=CC1=C[N]c2cc(Cl)ccc21 + hydrogen atom ([H])	94.3
C-H	O=[C]c1c[nH]c2cc(Cl)ccc12 + hydrogen atom ([H])	90.2

**CCC[Si](C)(CNO)c1c(Br)c(C=O)cc2ncoc12**

bond	radicals formed	enthalpy of homolysis (kcal/mol)
C-H	CCC[Si](C)(CNO)c1c(Br)c(C=O)cc2n[c]oc12 + hydrogen atom ([H])	118.4
C-H	CCC[Si](C)(CNO)c1c(Br)c(C=O)[c]c2ncoc12 + hydrogen atom ([H])	115.7
C-Si	CCC[Si](C)CNO + O=Cc1cc2ncoc2[c]c1Br	107.4
C-H	[CH2][Si](CCC)(CNO)c1c(Br)c(C=O)cc2ncoc12 + hydrogen atom ([H])	101.5
C-H	[CH2]CC[Si](C)(CNO)c1c(Br)c(C=O)cc2ncoc12 + hydrogen atom ([H])	99.9
C-C	CCC[Si](C)(CNO)c1c(Br)[c]cc2ncoc12 + formyl radical ([CH]=O)	97.0
C-H	C[CH]C[Si](C)(CNO)c1c(Br)c(C=O)cc2ncoc12 + hydrogen atom ([H])	95.5
C-H	CC[CH][Si](C)(CNO)c1c(Br)c(C=O)cc2ncoc12 + hydrogen atom ([H])	95.4
C-Si	CCC[Si](CNO)c1c(Br)c(C=O)cc2ncoc12 + methyl radical ([CH3])	91.2
C-H	CCC[Si](C)(CNO)c1c(Br)c([C]=O)cc2ncoc12 + hydrogen atom ([H])	90.4
C-H	CCC[Si](C)([CH]NO)c1c(Br)c(C=O)cc2ncoc12 + hydrogen atom ([H])	88.1
C-Si	[CH2]CC + C[Si](CNO)c1c(Br)c(C=O)cc2ncoc12	87.6
C-C	methyl radical ([CH3]) + [CH2]C[Si](C)(CNO)c1c(Br)c(C=O)cc2ncoc12	87.0
C-C	ethyl radical ([CH2]C) + [CH2][Si](C)(CNO)c1c(Br)c(C=O)cc2ncoc12	85.1
C-Si	CCC[Si](C)c1c(Br)c(C=O)cc2ncoc12 + [CH2]NO	80.9
N-H	CCC[Si](C)(C[N]O)c1c(Br)c(C=O)cc2ncoc12 + hydrogen atom ([H])	78.6
C-Br	CCC[Si](C)(CNO)c1[c]c(C=O)cc2ncoc12 + bromine atom ([Br])	77.2
O-H	CCC[Si](C)(CN[O])c1c(Br)c(C=O)cc2ncoc12 + hydrogen atom ([H])	75.0
C-N	[CH2][Si](C)(CCC)c1c(Br)c(C=O)cc2ncoc12 + [NH]O	64.4
N-O	CCC[Si](C)(C[NH])c1c(Br)c(C=O)cc2ncoc12 + hydroxyl radical ([OH])	59.3

**CC#CC=CC=O**

bond	radicals formed	enthalpy of homolysis (kcal/mol)
C-C	[C]#CC + [CH]=CC=O	139.2
C-C	methyl radical ([CH3]) + [C]#CC=CC=O	127.3
C-H	CC#CC=[C]C=O + hydrogen atom ([H])	114.4
C-H	CC#C[C]=CC=O + hydrogen atom ([H])	100.6
C-C	[CH]=CC#CC + formyl radical ([CH]=O)	99.6
C-H	CC#CC=C[C]=O + hydrogen atom ([H])	90.4
C-H	[CH2]C#CC=CC=O + hydrogen atom ([H])	87.2

**CC(=O)Nc1ccc(C(N)=O)[nH]1**

bond	radicals formed	enthalpy of homolysis (kcal/mol)
C-H	CC(=O)Nc1[c]cc(C(N)=O)[nH]1 + hydrogen atom ([H])	119.9
C-N	CC([NH])=O + NC(=O)c1cc[c][nH]1	117.8
C-C	CC(=O)Nc1cc[c][nH]1 + N[C]=O	112.0
N-H	CC(=O)Nc1ccc(C([NH])=O)[nH]1 + hydrogen atom ([H])	109.2
C-N	CC(=O)Nc1ccc([C]=O)[nH]1 + amino radical ([NH2])	97.9
C-H	[CH2]C(=O)Nc1ccc(C(N)=O)[nH]1 + hydrogen atom ([H])	97.6
C-C	methyl radical ([CH3]) + NC(=O)c1ccc(N[C]=O)[nH]1	90.3
N-H	CC(=O)[N]c1ccc(C(N)=O)[nH]1 + hydrogen atom ([H])	85.4
N-H	CC(=O)NC1=CC=C(C(N)=O)[N]1 + hydrogen atom ([H])	84.8
C-N	acetyl radical (C[C]=O) + [NH]c1ccc(C(N)=O)[nH]1	75.5

**CS(=O)C(O)CC(=O)CCCO**

bond	radicals formed	enthalpy of homolysis (kcal/mol)
O-H	CS(=O)C(O)CC(=O)CCC[O] + hydrogen atom ([H])	106.9
C-H	[CH2]S(=O)C(O)CC(=O)CCCO + hydrogen atom ([H])	101.1
C-H	CS(=O)C(O)CC(=O)C[CH]CO + hydrogen atom ([H])	99.2
C-O	[CH2]CCC(=O)CC(O)S(C)=O + hydroxyl radical ([OH])	97.7
C-O	CS(=O)[CH]CC(=O)CCCO + hydroxyl radical ([OH])	95.0
C-H	CS(=O)C(O)CC(=O)CC[CH]O + hydrogen atom ([H])	94.7
C-H	CS(=O)[C](O)CC(=O)CCCO + hydrogen atom ([H])	92.6
C-H	CS(=O)C(O)[CH]C(=O)CCCO + hydrogen atom ([H])	92.6
C-H	CS(=O)C(O)CC(=O)[CH]CCO + hydrogen atom ([H])	91.5
C-C	[CH2]CC(=O)CC(O)S(C)=O + [CH2]O	89.5
C-C	CS(=O)C(O)C[C]=O + [CH2]CCO	88.8
C-C	[CH2]C(=O)CC(O)S(C)=O + [CH2]CO	87.3
C-C	[CH2]C(O)S(C)=O + O=[C]CCCO	87.1
C-C	CS(=O)[CH]O + [CH2]C(=O)CCCO	83.6
C-S	methyl radical ([CH3]) + O=[S]C(O)CC(=O)CCCO	56.6
C-S	C[S]=O + O=C(C[CH]O)CCCO	53.6